Computed effects of one substituent (gas phase, 298.15 K, ±0.03 eV)

**Addition of methanol to the carbonyl group with CO**

| substituent | molecule | product | reaction enthalpy (eV) |
| --- | --- | --- | --- |
| trifluoromethyl | CCC(=O)c1cccc(C(F)(F)F)c1 | CCC(O)(OC)c1cccc(C(F)(F)F)c1 | -0.345 |
| methylsulfonyl | CCC(=O)c1cccc(S(C)(=O)=O)c1 | CCC(O)(OC)c1cccc(S(C)(=O)=O)c1 | -0.344 |
| acetoxy | CCC(=O)c1cccc(OC(C)=O)c1 | CCC(O)(OC)c1cccc(OC(C)=O)c1 | -0.340 |
| chloro | CCC(=O)c1cccc(Cl)c1 | CCC(O)(OC)c1cccc(Cl)c1 | -0.338 |
| bromo | CCC(=O)c1cccc(Br)c1 | CCC(O)(OC)c1cccc(Br)c1 | -0.338 |
| nitro | CCC(=O)c1cccc([N+](=O)[O-])c1 | CCC(O)(OC)c1cccc([N+](=O)[O-])c1 | -0.331 |
| mercapto | CCC(=O)c1cccc(S)c1 | CCC(O)(OC)c1cccc(S)c1 | -0.326 |
| vinyl | C=Cc1cccc(C(=O)CC)c1 | C=Cc1cccc(C(O)(CC)OC)c1 | -0.320 |
| carbamoyl | CCC(=O)c1cccc(C(N)=O)c1 | CCC(O)(OC)c1cccc(C(N)=O)c1 | -0.316 |
| isopropyl | CCC(=O)c1cccc(C(C)C)c1 | CCC(O)(OC)c1cccc(C(C)C)c1 | -0.315 |
| H | CCC(=O)c1ccccc1 | CCC(O)(OC)c1ccccc1 | -0.315 |
| tert-butyl | CCC(=O)c1cccc(C(C)(C)C)c1 | CCC(O)(OC)c1cccc(C(C)(C)C)c1 | -0.314 |
| ethyl | CCC(=O)c1cccc(CC)c1 | CCc1cccc(C(O)(CC)OC)c1 | -0.312 |
| methyl | CCC(=O)c1cccc(C)c1 | CCC(O)(OC)c1cccc(C)c1 | -0.308 |
| amino | CCC(=O)c1cccc(N)c1 | CCC(O)(OC)c1cccc(N)c1 | -0.303 |
| benzyl | CCC(=O)c1cccc(Cc2ccccc2)c1 | CCC(O)(OC)c1cccc(Cc2ccccc2)c1 | -0.301 |
| phenyl | CCC(=O)c1cccc(-c2ccccc2)c1 | CCC(O)(OC)c1cccc(-c2ccccc2)c1 | -0.299 |
| dimethylamino | CCC(=O)c1cccc(N(C)C)c1 | CCC(O)(OC)c1cccc(N(C)C)c1 | -0.297 |
| hydroxymethyl | CCC(=O)c1cccc(CO)c1 | CCC(O)(OC)c1cccc(CO)c1 | -0.284 |
| aminomethyl | CCC(=O)c1cccc(CN)c1 | CCC(O)(OC)c1cccc(CN)c1 | -0.279 |

**Deprotonation enthalpy**

| substituent | molecule | product | deprotonation enthalpy (eV) |
| --- | --- | --- | --- |
| cyano | N#CCC(=O)C(=O)CCCl | N#C[CH-]C(=O)C(=O)CCCl | 13.979 |
| acetyl | CC(=O)CC(=O)C(=O)CCCl | CC(=O)[CH-]C(=O)C(=O)CCCl | 14.220 |
| carboxy | O=C(O)CC(=O)C(=O)CCCl | O=C(O)[CH-]C(=O)C(=O)CCCl | 14.352 |
| silyl | O=C(C[SiH3])C(=O)CCCl | O=C([CH-][SiH3])C(=O)CCCl | 14.664 |
| amino | NCC(=O)C(=O)CCCl | N[CH-]C(=O)C(=O)CCCl | 14.861 |
| methoxymethyl | COCCC(=O)C(=O)CCCl | COC[CH-]C(=O)C(=O)CCCl | 15.012 |
| H | CC(=O)C(=O)CCCl | [CH2-]C(=O)C(=O)CCCl | 15.150 |

**Proton affinity**

| substituent | molecule | product | proton affinity (eV) |
| --- | --- | --- | --- |
| cyano | COS(=O)(=O)c1cccc(C#N)c1 | C[OH+]S(=O)(=O)c1cccc(C#N)c1 | 7.596 |
| methylsulfonyl | COS(=O)(=O)c1cccc(S(C)(=O)=O)c1 | C[OH+]S(=O)(=O)c1cccc(S(C)(=O)=O)c1 | 7.705 |
| formyl | COS(=O)(=O)c1cccc(C=O)c1 | C[OH+]S(=O)(=O)c1cccc(C=O)c1 | 7.749 |
| carbamoyl | COS(=O)(=O)c1cccc(C(N)=O)c1 | C[OH+]S(=O)(=O)c1cccc(C(N)=O)c1 | 7.837 |
| acetyl | COS(=O)(=O)c1cccc(C(C)=O)c1 | C[OH+]S(=O)(=O)c1cccc(C(C)=O)c1 | 7.842 |
| cyanomethyl | COS(=O)(=O)c1cccc(CC#N)c1 | C[OH+]S(=O)(=O)c1cccc(CC#N)c1 | 7.873 |
| chloromethyl | COS(=O)(=O)c1cccc(CCl)c1 | C[OH+]S(=O)(=O)c1cccc(CCl)c1 | 7.874 |
| mercapto | COS(=O)(=O)c1cccc(S)c1 | C[OH+]S(=O)(=O)c1cccc(S)c1 | 7.875 |
| H | COS(=O)(=O)c1ccccc1 | C[OH+]S(=O)(=O)c1ccccc1 | 7.887 |
| hydroxy | COS(=O)(=O)c1cccc(O)c1 | C[OH+]S(=O)(=O)c1cccc(O)c1 | 7.919 |
| methoxycarbonyl | COC(=O)c1cccc(S(=O)(=O)OC)c1 | COC(=O)c1cccc(S(=O)(=O)[OH+]C)c1 | 7.921 |
| vinyl | C=Cc1cccc(S(=O)(=O)OC)c1 | C=Cc1cccc(S(=O)(=O)[OH+]C)c1 | 7.945 |
| oxiranyl | COS(=O)(=O)c1cccc(C2CO2)c1 | C[OH+]S(=O)(=O)c1cccc(C2CO2)c1 | 7.947 |
| dihydroxyboryl | COS(=O)(=O)c1cccc(B(O)O)c1 | C[OH+]S(=O)(=O)c1cccc(B(O)O)c1 | 7.970 |
| ethyl | CCc1cccc(S(=O)(=O)OC)c1 | CCc1cccc(S(=O)(=O)[OH+]C)c1 | 8.000 |
| isopropyl | COS(=O)(=O)c1cccc(C(C)C)c1 | C[OH+]S(=O)(=O)c1cccc(C(C)C)c1 | 8.015 |
| phenoxy | COS(=O)(=O)c1cccc(Oc2ccccc2)c1 | C[OH+]S(=O)(=O)c1cccc(Oc2ccccc2)c1 | 8.024 |
| amino | COS(=O)(=O)c1cccc(N)c1 | C[OH+]S(=O)(=O)c1cccc(N)c1 | 8.054 |
| carboxymethyl | COS(=O)(=O)c1cccc(CC(=O)O)c1 | C[OH+]S(=O)(=O)c1cccc(CC(=O)O)c1 | 8.145 |
| dimethylamino | COS(=O)(=O)c1cccc(N(C)C)c1 | C[OH+]S(=O)(=O)c1cccc(N(C)C)c1 | 8.156 |